# Calculated vibrations of CP(C)CCCc1ccc(N)cc1, C11H18NP (gas phase, harmonic)

Vibrational wavenumbers, cm⁻¹: 26, 31, 43, 79, 121, 158, 189, 209, 210, 244, 262, 278, 314, 323, 377, 404, 418, 431, 491, 552, 642, 653, 654, 700, 725, 730, 747, 781, 822, 830, 834, 849, 872, 878, 918, 952, 962, 973, 985, 1003, 1034, 1084, 1096, 1142, 1155, 1162, 1199, 1238, 1275, 1301, 1312, 1314, 1330, 1338, 1356, 1377, 1381, 1456, 1467, 1470, 1472, 1477, 1481, 1491, 1498, 1559, 1633, 1658, 1675, 3011, 3020, 3022, 3024, 3038, 3060, 3073, 3088, 3109, 3109, 3124, 3125, 3160, 3164, 3177, 3180, 3562, 3663
Zero-point energy: 168.4 kcal/mol
Entropy at 298.15 K (vibrations below 60 cm^-1 counted as 60): 504.7 J/(mol K)
Rotational constants (GHz): 1.417, 0.331, 0.292